Calculated vibrations (isolated molecules, harmonic)

**CC(=O)ON1CC[C@H](C)C1, C7H13NO2**

Vibrational wavenumbers, cm⁻¹: 44, 57, 80, 91, 122, 231, 249, 302, 329, 390, 431, 463, 541, 608, 612, 688, 800, 864, 912, 924, 942, 963, 1004, 1019, 1036, 1040, 1067, 1093, 1143, 1174, 1186, 1234, 1258, 1264, 1269, 1319, 1334, 1348, 1368, 1394, 1405, 1416, 1484, 1490, 1501, 1505, 1508, 1514, 1534, 1820, 2976, 3001, 3030, 3066, 3069, 3073, 3106, 3111, 3114, 3127, 3137, 3146, 3178
Zero-point energy: 5.424 eV
Entropy at 298.15 K (vibrations below 60 cm^-1 counted as 60): 429.1 J/(mol K)
Rotational constants (GHz): 3.163, 0.720, 0.648

**CC(=O)ON1CC[C@H](C2CC2)C1, C9H15NO2**

Vibrational wavenumbers, cm⁻¹: 31, 37, 67, 76, 90, 128, 173, 241, 269, 314, 367, 372, 453, 480, 562, 609, 676, 714, 760, 807, 835, 851, 904, 916, 919, 954, 970, 1007, 1020, 1026, 1032, 1047, 1049, 1070, 1074, 1127, 1146, 1154, 1187, 1202, 1223, 1236, 1253, 1260, 1264, 1307, 1309, 1329, 1350, 1375, 1404, 1438, 1473, 1485, 1489, 1500, 1513, 1519, 1533, 1819, 2992, 2996, 3059, 3066, 3077, 3116, 3125, 3140, 3140, 3145, 3145, 3156, 3177, 3227, 3240
Zero-point energy: 6.360 eV
Entropy at 298.15 K (vibrations below 60 cm^-1 counted as 60): 465.1 J/(mol K)
Rotational constants (GHz): 2.399, 0.434, 0.416

**CC(=O)ON1CC[C@H](CO)C1, C7H13NO3**

Vibrational wavenumbers, cm⁻¹: 30, 56, 73, 93, 97, 165, 234, 274, 327, 343, 404, 450, 467, 519, 575, 610, 677, 731, 814, 852, 905, 920, 941, 993, 1008, 1018, 1029, 1048, 1059, 1072, 1131, 1137, 1188, 1196, 1224, 1256, 1265, 1271, 1313, 1322, 1341, 1361, 1376, 1400, 1406, 1463, 1484, 1488, 1495, 1513, 1522, 1535, 1820, 2998, 2998, 3009, 3067, 3073, 3078, 3085, 3112, 3120, 3136, 3146, 3181, 3722
Zero-point energy: 5.580 eV
Entropy at 298.15 K (vibrations below 60 cm^-1 counted as 60): 445.1 J/(mol K)
Rotational constants (GHz): 2.102, 0.716, 0.612

**CC(=O)ON1CC[C@H](O)C1, C6H11NO3**

Vibrational wavenumbers, cm⁻¹: 35, 63, 80, 96, 104, 229, 329, 366, 409, 411, 444, 472, 566, 610, 688, 737, 825, 870, 910, 918, 938, 1005, 1015, 1025, 1054, 1072, 1098, 1115, 1179, 1190, 1243, 1251, 1260, 1287, 1322, 1329, 1350, 1375, 1406, 1446, 1485, 1489, 1493, 1506, 1533, 1824, 2993, 3011, 3067, 3082, 3118, 3122, 3140, 3144, 3146, 3179, 3792
Zero-point energy: 4.789 eV
Entropy at 298.15 K (vibrations below 60 cm^-1 counted as 60): 422.4 J/(mol K)
Rotational constants (GHz): 2.926, 0.812, 0.698